## Electron affinities of radicals (calculated, gas phase, 298.15 K, ±0.5 kcal/mol)

radical,anion,electron affinity (kcal/mol)
CSc1cc([NH])[nH]n1,CSc1cc([NH-])[nH]n1,41.4
CSC1=N[N]C(N)=C1,CSc1cc(N)[n-]n1,52.4
[O]c1nc(C2CC2)cs1,[O-]c1nc(C2CC2)cs1,56.4